Bond dissociation enthalpies (calculated, gas phase, 298.15 K, some bonds left out, ±2 kJ/mol)

COC1(C(F)F)CC(C#N)CN1

bond	radicals formed	bond dissociation enthalpy (kJ/mol)
C-F	COC1([CH]F)CC(C#N)CN1 + fluorine atom ([F])	506.2
C-C	COC1(C(F)F)C[CH]CN1 + [C]#N	497.4
C-H	COC1([C](F)F)CC(C#N)CN1 + hydrogen atom ([H])	429.5
C-H	COC1(C(F)F)[CH]C(C#N)CN1 + hydrogen atom ([H])	418.8
N-H	COC1(C(F)F)CC(C#N)C[N]1 + hydrogen atom ([H])	411.9
C-H	[CH2]OC1(C(F)F)CC(C#N)CN1 + hydrogen atom ([H])	407.4
C-H	COC1(C(F)F)CC(C#N)[CH]N1 + hydrogen atom ([H])	392.2
C-H	COC1(C(F)F)C[C](C#N)CN1 + hydrogen atom ([H])	378.2
C-C	CO[C]1CC(C#N)CN1 + F[CH]F	373.6
C-O	methyl radical ([CH3]) + N#CC1CNC([O])(C(F)F)C1	346.3
C-O	methoxy radical (C[O]) + N#CC1CN[C](C(F)F)C1	344.6

COC1(C(F)F)Nc2n[nH]cc2C1N

bond	radicals formed	bond dissociation enthalpy (kJ/mol)
C-H	COC1(C(F)F)Nc2n[nH][c]c2C1N + hydrogen atom ([H])	500.1
C-F	COC1([CH]F)Nc2n[nH]cc2C1N + fluorine atom ([F])	498.9
C-H	COC1([C](F)F)Nc2n[nH]cc2C1N + hydrogen atom ([H])	427.6
N-H	COC1(C(F)F)Nc2n[nH]cc2C1[NH] + hydrogen atom ([H])	426.6
C-H	[CH2]OC1(C(F)F)Nc2n[nH]cc2C1N + hydrogen atom ([H])	400.2
N-H	COC1(C(F)F)NC2=N[N]C=C2C1N + hydrogen atom ([H])	392.4
N-H	COC1(C(F)F)[N]c2n[nH]cc2C1N + hydrogen atom ([H])	369.8
C-C	CO[C]1Nc2n[nH]cc2C1N + F[CH]F	363.2
C-O	methoxy radical (C[O]) + NC1[C](C(F)F)Nc2n[nH]cc21	337.8
C-H	COC1(C(F)F)Nc2n[nH]cc2[C]1N + hydrogen atom ([H])	335.7
C-N	COC1(C(F)F)[CH]c2c[nH]nc2N1 + amino radical ([NH2])	302.5

COC1(C(N)=O)CCC1

bond	radicals formed	bond dissociation enthalpy (kJ/mol)
N-H	COC1(C([NH])=O)CCC1 + hydrogen atom ([H])	482.7
C-H	COC1(C(N)=O)[CH]CC1 + hydrogen atom ([H])	424.4
C-H	COC1(C(N)=O)C[CH]C1 + hydrogen atom ([H])	423.7
C-N	COC1([C]=O)CCC1 + amino radical ([NH2])	416.3
C-H	[CH2]OC1(C(N)=O)CCC1 + hydrogen atom ([H])	405.0
C-C	CO[C]1CCC1 + N[C]=O	358.9
C-O	methoxy radical (C[O]) + NC(=O)[C]1CCC1	352.9
C-O	methyl radical ([CH3]) + NC(=O)C1([O])CCC1	333.3

COC1(C)CCC(CBr)C1(C)O

bond	radicals formed	bond dissociation enthalpy (kJ/mol)
O-H	COC1(C)CCC(CBr)C1(C)[O] + hydrogen atom ([H])	446.1
C-H	[CH2]C1(O)C(CBr)CCC1(C)OC + hydrogen atom ([H])	428.0
C-H	[CH2]C1(OC)CCC(CBr)C1(C)O + hydrogen atom ([H])	422.9
C-H	COC1(C)CCC([CH]Br)C1(C)O + hydrogen atom ([H])	414.5
C-H	COC1(C)[CH]CC(CBr)C1(C)O + hydrogen atom ([H])	407.8
C-H	COC1(C)C[CH]C(CBr)C1(C)O + hydrogen atom ([H])	406.5
C-H	[CH2]OC1(C)CCC(CBr)C1(C)O + hydrogen atom ([H])	404.4
C-O	COC1(C)CCC(CBr)[C]1C + hydroxyl radical ([OH])	399.2
C-H	COC1(C)CC[C](CBr)C1(C)O + hydrogen atom ([H])	386.5
C-C	COC1(C)CC[CH]C1(C)O + [CH2]Br	370.9
C-C	COC1(C)CCC(CBr)[C]1O + methyl radical ([CH3])	358.4
C-C	CO[C]1CCC(CBr)C1(C)O + methyl radical ([CH3])	357.7
C-O	methoxy radical (C[O]) + C[C]1CCC(CBr)C1(C)O	355.6
C-O	methyl radical ([CH3]) + CC1([O])CCC(CBr)C1(C)O	341.6
C-Br	[CH2]C1CCC(C)(OC)C1(C)O + bromine atom ([Br])	301.9

COC1(C)CCCC1

bond	radicals formed	bond dissociation enthalpy (kJ/mol)
C-H	[CH2]C1(OC)CCCC1 + hydrogen atom ([H])	423.8
C-H	COC1(C)[CH]CCC1 + hydrogen atom ([H])	406.1
C-H	COC1(C)C[CH]CC1 + hydrogen atom ([H])	404.6
C-H	[CH2]OC1(C)CCCC1 + hydrogen atom ([H])	400.1
C-C	CO[C]1CCCC1 + methyl radical ([CH3])	355.5
C-O	methoxy radical (C[O]) + C[C]1CCCC1	349.3
C-O	methyl radical ([CH3]) + CC1([O])CCCC1	341.2

COC1(C)CCCSC1

bond	radicals formed	bond dissociation enthalpy (kJ/mol)
C-H	[CH2]C1(OC)CCCSC1 + hydrogen atom ([H])	427.0
C-H	COC1(C)[CH]CCSC1 + hydrogen atom ([H])	417.9
C-H	COC1(C)C[CH]CSC1 + hydrogen atom ([H])	409.6
C-H	[CH2]OC1(C)CCCSC1 + hydrogen atom ([H])	400.4
C-H	COC1(C)[CH]SCCC1 + hydrogen atom ([H])	396.5
C-H	COC1(C)CC[CH]SC1 + hydrogen atom ([H])	389.7
C-C	CO[C]1CCCSC1 + methyl radical ([CH3])	352.5
C-O	methoxy radical (C[O]) + C[C]1CCCSC1	351.3
C-O	methyl radical ([CH3]) + CC1([O])CCCSC1	344.8